Computed conformers (isolated molecules, atoms numbered as in the SMILES, hydrogens last, from a machine-learned potential, ±0.1 kcal/mol):

N#C[C@@]1(C(=O)O[C@@H]2C[C@@H]3CNCN[C@@H]3O2)N[C@@H]1C(=O)O:

conformer	shape	relative energy (kcal/mol)
1	C2-C3-C4-O5 116°; C3-C4-O6-C7 -171°; C4-O6-C7-C8 -166°; N16-C17-C18-O19 -4°; C17-C18-O20-H34 158°; C8 on C9 axial; O15 on C14 equatorial; hydrogen bond O20-H···N13 2.17 Å	0.00
2	C2-C3-C4-O5 117°; C3-C4-O6-C7 178°; C4-O6-C7-C8 -74°; N16-C17-C18-O19 -18°; C17-C18-O20-H34 179°; C8 on C9 axial; O15 on C14 equatorial	1.49
3	C2-C3-C4-O5 115°; C3-C4-O6-C7 176°; C4-O6-C7-C8 -75°; N16-C17-C18-O19 -18°; C17-C18-O20-H34 179°; C8 on C9 axial; O15 on C14 equatorial	1.51
4	C2-C3-C4-O5 120°; C3-C4-O6-C7 177°; C4-O6-C7-C8 -84°; N16-C17-C18-O19 160°; C17-C18-O20-H34 -179°; C8 on C9 equatorial; O15 on C14 axial	1.71
5	C2-C3-C4-O5 -50°; C3-C4-O6-C7 177°; C4-O6-C7-C8 -153°; N16-C17-C18-O19 -14°; C17-C18-O20-H34 179°; C8 on C9 axial; O15 on C14 equatorial	2.35

N#C[C@@]1(C(=O)O[C@H]2C[C@@H]3CNCN[C@@H]3O2)N[C@@H]1C(=O)O:

conformer	shape	relative energy (kcal/mol)
1	C2-C3-C4-O5 -12°; C3-C4-O6-C7 165°; C4-O6-C7-C8 169°; N16-C17-C18-O19 -169°; C17-C18-O20-H34 -10°; C8 on C9 equatorial; O15 on C14 axial; hydrogen bond O20-H···N16 2.08 Å	0.00
2	C2-C3-C4-O5 151°; C3-C4-O6-C7 174°; C4-O6-C7-C8 168°; N16-C17-C18-O19 8°; C17-C18-O20-H34 -178°	1.51
3	C2-C3-C4-O5 163°; C3-C4-O6-C7 177°; C4-O6-C7-C8 163°; N16-C17-C18-O19 -150°; C17-C18-O20-H34 -179°	1.75
4	C2-C3-C4-O5 164°; C3-C4-O6-C7 177°; C4-O6-C7-C8 167°; N16-C17-C18-O19 -149°; C17-C18-O20-H34 -179°; C8 on C9 axial; O15 on C14 equatorial	2.23
5	C2-C3-C4-O5 -67°; C3-C4-O6-C7 175°; C4-O6-C7-C8 82°; N16-C17-C18-O19 -19°; C17-C18-O20-H34 178°; C8 on C9 axial; O15 on C14 equatorial	3.29

N#C[C@@]1(C(=O)O[C@H]2C[C@@H]3CNCN[C@@H]3O2)N[C@H]1C(=O)O:

conformer	shape	relative energy (kcal/mol)
1	C2-C3-C4-O5 -170°; C3-C4-O6-C7 177°; C4-O6-C7-C8 163°; N16-C17-C18-O19 9°; C17-C18-O20-H34 -179°; C8 on C9 equatorial; O15 on C14 axial	0.00
2	C2-C3-C4-O5 165°; C3-C4-O6-C7 174°; C4-O6-C7-C8 169°; N16-C17-C18-O19 18°; C17-C18-O20-H34 -178°; C8 on C9 axial; O15 on C14 equatorial; hydrogen bond N16-H···O5 2.30 Å	1.87
3	C2-C3-C4-O5 162°; C3-C4-O6-C7 175°; C4-O6-C7-C8 168°; N16-C17-C18-O19 -178°; C17-C18-O20-H34 -3°; C8 on C9 axial; O15 on C14 equatorial; hydrogen bond O20-H···N16 2.07 Å	2.39
4	C2-C3-C4-O5 7°; C3-C4-O6-C7 -178°; C4-O6-C7-C8 84°; N16-C17-C18-O19 7°; C17-C18-O20-H34 -179°; C8 on C9 axial; O15 on C14 equatorial	2.52
5	C2-C3-C4-O5 164°; C3-C4-O6-C7 -180°; C4-O6-C7-C8 83°; N16-C17-C18-O19 14°; C17-C18-O20-H34 -178°; C8 on C9 axial; O15 on C14 equatorial; hydrogen bond N16-H···O5 2.29 Å	3.02

C=C(C)NC(=O)NO:

conformer	shape	relative energy (kcal/mol)
1	C1-C2-N4-C5 5°; C2-N4-C5-O6 0°; N4-C5-N7-O8 -23°; C5-N7-O8-H16 126°	0.00
2	C1-C2-N4-C5 -23°; C2-N4-C5-O6 179°; N4-C5-N7-O8 -167°; C5-N7-O8-H16 -6°; hydrogen bond O8-H···O6 1.91 Å	2.36
3	C1-C2-N4-C5 -3°; C2-N4-C5-O6 -4°; N4-C5-N7-O8 -177°; C5-N7-O8-H16 3°; hydrogen bond O8-H···O6 1.91 Å	2.49
4	C1-C2-N4-C5 11°; C2-N4-C5-O6 -149°; N4-C5-N7-O8 43°; C5-N7-O8-H16 -97°	4.35
5	C1-C2-N4-C5 -178°; C2-N4-C5-O6 -168°; N4-C5-N7-O8 172°; C5-N7-O8-H16 1°; hydrogen bond O8-H···O6 1.89 Å	5.05

N/C(O)=C/C(=O)COc1ccccc1:

conformer	shape	relative energy (kcal/mol)
1	H15-N1-C2-O3 9°; N1-C2-O3-H17 179°; C2-C4-C5-O6 1°; C4-C5-C7-O8 15°; C5-C7-O8-C9 76°; hydrogen bond O3-H···O6 1.52 Å	0.00
2	H15-N1-C2-O3 -8°; N1-C2-O3-H17 -179°; C2-C4-C5-O6 0°; C4-C5-C7-O8 1°; C5-C7-O8-C9 -180°; hydrogen bond O3-H···O6 1.51 Å	0.65

CS(=O)(=O)COC(=O)[C@@H](O)S(C)(=O)=O:

conformer	shape	relative energy (kcal/mol)
1	C1-S2-C5-O6 -61°; S2-C5-O6-C7 -91°; C5-O6-C7-O8 -11°; O6-C7-C9-O10 166°; C7-C9-O10-H21 12°; hydrogen bond O10-H···O8 2.06 Å	0.00
2	C1-S2-C5-O6 -58°; S2-C5-O6-C7 -94°; C5-O6-C7-O8 -10°; O6-C7-C9-O10 159°; C7-C9-O10-H21 170°; hydrogen bond O10-H···O14 2.28 Å	0.14
3	C1-S2-C5-O6 58°; S2-C5-O6-C7 -167°; C5-O6-C7-O8 -8°; O6-C7-C9-O10 174°; C7-C9-O10-H21 16°; hydrogen bond O10-H···O8 2.08 Å	1.78
4	C1-S2-C5-O6 65°; S2-C5-O6-C7 103°; C5-O6-C7-O8 5°; O6-C7-C9-O10 178°; C7-C9-O10-H21 11°; hydrogen bond O10-H···O8 2.06 Å	2.80
5	C1-S2-C5-O6 -108°; S2-C5-O6-C7 76°; C5-O6-C7-O8 0°; O6-C7-C9-O10 171°; C7-C9-O10-H21 19°; hydrogen bond O10-H···O8 2.10 Å	3.30